Bond strengths, computed (isolated molecules, 298.15 K, ±0.5 kcal/mol)

CCC(C)Oc1ccccc1

{"bond": "C-H", "radicals_formed": "CCC(C)Oc1cc[c]cc1 + [H] (hydrogen atom)", "bond_dissociation_enthalpy_kcal_per_mol": 113.7}
{"bond": "C-H", "radicals_formed": "CCC(C)Oc1c[c]ccc1 + [H] (hydrogen atom)", "bond_dissociation_enthalpy_kcal_per_mol": 112.5}
{"bond": "C-H", "radicals_formed": "CCC(C)Oc1[c]cccc1 + [H] (hydrogen atom)", "bond_dissociation_enthalpy_kcal_per_mol": 111.9}
{"bond": "C-O", "radicals_formed": "CCC(C)[O] + [c]1ccccc1 (phenyl radical)", "bond_dissociation_enthalpy_kcal_per_mol": 102.4}
{"bond": "C-H", "radicals_formed": "[CH2]C(CC)Oc1ccccc1 + [H] (hydrogen atom)", "bond_dissociation_enthalpy_kcal_per_mol": 102.2}
{"bond": "C-H", "radicals_formed": "[CH2]CC(C)Oc1ccccc1 + [H] (hydrogen atom)", "bond_dissociation_enthalpy_kcal_per_mol": 101.6}
{"bond": "C-H", "radicals_formed": "C[CH]C(C)Oc1ccccc1 + [H] (hydrogen atom)", "bond_dissociation_enthalpy_kcal_per_mol": 99.2}
{"bond": "C-H", "radicals_formed": "CC[C](C)Oc1ccccc1 + [H] (hydrogen atom)", "bond_dissociation_enthalpy_kcal_per_mol": 95.8}
{"bond": "C-C", "radicals_formed": "[CH3] (methyl radical) + [CH2]C(C)Oc1ccccc1", "bond_dissociation_enthalpy_kcal_per_mol": 90.5}
{"bond": "C-C", "radicals_formed": "CC[CH]Oc1ccccc1 + [CH3] (methyl radical)", "bond_dissociation_enthalpy_kcal_per_mol": 87.7}
{"bond": "C-C", "radicals_formed": "[CH2]C (ethyl radical) + C[CH]Oc1ccccc1", "bond_dissociation_enthalpy_kcal_per_mol": 86.3}
{"bond": "C-O", "radicals_formed": "C[CH]CC + [O]c1ccccc1 (phenoxy radical)", "bond_dissociation_enthalpy_kcal_per_mol": 68.1}

CCN(C)C(=O)CC(C)(C)C

{"bond": "C-H", "radicals_formed": "[CH2]C(C)(C)CC(=O)N(C)CC + [H] (hydrogen atom)", "bond_dissociation_enthalpy_kcal_per_mol": 102.3}
{"bond": "C-H", "radicals_formed": "[CH2]CN(C)C(=O)CC(C)(C)C + [H] (hydrogen atom)", "bond_dissociation_enthalpy_kcal_per_mol": 102.3}
{"bond": "C-H", "radicals_formed": "CCN(C)C(=O)[CH]C(C)(C)C + [H] (hydrogen atom)", "bond_dissociation_enthalpy_kcal_per_mol": 94.8}
{"bond": "C-H", "radicals_formed": "C[CH]N(C)C(=O)CC(C)(C)C + [H] (hydrogen atom)", "bond_dissociation_enthalpy_kcal_per_mol": 93.3}
{"bond": "C-H", "radicals_formed": "[CH2]N(CC)C(=O)CC(C)(C)C + [H] (hydrogen atom)", "bond_dissociation_enthalpy_kcal_per_mol": 91.1}
{"bond": "C-N", "radicals_formed": "CC[N]C + CC(C)(C)C[C]=O", "bond_dissociation_enthalpy_kcal_per_mol": 88.6}
{"bond": "C-N", "radicals_formed": "[CH2]C (ethyl radical) + C[N]C(=O)CC(C)(C)C", "bond_dissociation_enthalpy_kcal_per_mol": 88.5}
{"bond": "C-N", "radicals_formed": "CC[N]C(=O)CC(C)(C)C + [CH3] (methyl radical)", "bond_dissociation_enthalpy_kcal_per_mol": 87.7}
{"bond": "C-C", "radicals_formed": "CCN(C)C(=O)C[C](C)C + [CH3] (methyl radical)", "bond_dissociation_enthalpy_kcal_per_mol": 85.9}
{"bond": "C-C", "radicals_formed": "CCN(C)[C]=O + [CH2]C(C)(C)C", "bond_dissociation_enthalpy_kcal_per_mol": 84.6}
{"bond": "C-C", "radicals_formed": "[CH2]C(=O)N(C)CC + C[C](C)C (tert-butyl radical)", "bond_dissociation_enthalpy_kcal_per_mol": 82.6}
{"bond": "C-C", "radicals_formed": "[CH3] (methyl radical) + [CH2]N(C)C(=O)CC(C)(C)C", "bond_dissociation_enthalpy_kcal_per_mol": 81.3}

C#CC[SiH2]C1CCC1

{"bond": "C-H", "radicals_formed": "[C]#CC[SiH2]C1CCC1 + [H] (hydrogen atom)", "bond_dissociation_enthalpy_kcal_per_mol": 131.2}
{"bond": "C-C", "radicals_formed": "[C]#C + [CH2][SiH2]C1CCC1", "bond_dissociation_enthalpy_kcal_per_mol": 124.6}
{"bond": "C-H", "radicals_formed": "C#CC[SiH2]C1C[CH]C1 + [H] (hydrogen atom)", "bond_dissociation_enthalpy_kcal_per_mol": 99.8}
{"bond": "C-H", "radicals_formed": "C#CC[SiH2]C1[CH]CC1 + [H] (hydrogen atom)", "bond_dissociation_enthalpy_kcal_per_mol": 98.2}
{"bond": "C-H", "radicals_formed": "C#CC[SiH2][C]1CCC1 + [H] (hydrogen atom)", "bond_dissociation_enthalpy_kcal_per_mol": 94.9}
{"bond": "Si-H", "radicals_formed": "C#CC[SiH]C1CCC1 + [H] (hydrogen atom)", "bond_dissociation_enthalpy_kcal_per_mol": 93.0}
{"bond": "C-H", "radicals_formed": "C#C[CH][SiH2]C1CCC1 + [H] (hydrogen atom)", "bond_dissociation_enthalpy_kcal_per_mol": 88.5}
{"bond": "C-Si", "radicals_formed": "C#CC[SiH2] + [CH]1CCC1", "bond_dissociation_enthalpy_kcal_per_mol": 87.2}
{"bond": "C-Si", "radicals_formed": "C#C[CH2] + [SiH2]C1CCC1", "bond_dissociation_enthalpy_kcal_per_mol": 78.2}

C#CCC(=N)N

{"bond": "C-H", "radicals_formed": "[C]#CCC(=N)N + [H] (hydrogen atom)", "bond_dissociation_enthalpy_kcal_per_mol": 133.6}
{"bond": "C-C", "radicals_formed": "[C]#C + [CH2]C(=N)N", "bond_dissociation_enthalpy_kcal_per_mol": 118.0}
{"bond": "N-H", "radicals_formed": "C#CCC([NH])=N + [H] (hydrogen atom)", "bond_dissociation_enthalpy_kcal_per_mol": 100.2}
{"bond": "C-N", "radicals_formed": "C#CC[C]=N + [NH2] (amino radical)", "bond_dissociation_enthalpy_kcal_per_mol": 99.0}
{"bond": "N-H", "radicals_formed": "C#CCC(=[N])N + [H] (hydrogen atom)", "bond_dissociation_enthalpy_kcal_per_mol": 96.4}
{"bond": "C-H", "radicals_formed": "C#C[CH]C(=N)N + [H] (hydrogen atom)", "bond_dissociation_enthalpy_kcal_per_mol": 83.8}
{"bond": "C-C", "radicals_formed": "C#C[CH2] + N=[C]N", "bond_dissociation_enthalpy_kcal_per_mol": 78.4}

N#Cc1ncccc1C(N)=O

{"bond": "C-C", "radicals_formed": "[C]#N + NC(=O)c1[c]nccc1", "bond_dissociation_enthalpy_kcal_per_mol": 122.4}
{"bond": "C-H", "radicals_formed": "N#Cc1ncc[c]c1C(N)=O + [H] (hydrogen atom)", "bond_dissociation_enthalpy_kcal_per_mol": 115.5}
{"bond": "C-H", "radicals_formed": "N#Cc1nc[c]cc1C(N)=O + [H] (hydrogen atom)", "bond_dissociation_enthalpy_kcal_per_mol": 114.0}
{"bond": "N-H", "radicals_formed": "N#Cc1ncccc1C([NH])=O + [H] (hydrogen atom)", "bond_dissociation_enthalpy_kcal_per_mol": 113.7}
{"bond": "C-H", "radicals_formed": "N#Cc1n[c]ccc1C(N)=O + [H] (hydrogen atom)", "bond_dissociation_enthalpy_kcal_per_mol": 108.7}
{"bond": "C-N", "radicals_formed": "N#Cc1ncccc1[C]=O + [NH2] (amino radical)", "bond_dissociation_enthalpy_kcal_per_mol": 101.2}
{"bond": "C-C", "radicals_formed": "N#Cc1[c]cccn1 + N[C]=O", "bond_dissociation_enthalpy_kcal_per_mol": 101.1}

CC(=O)NC(O)(C#N)CC(F)(F)F

{"bond": "C-F", "radicals_formed": "CC(=O)NC(O)(C#N)C[C](F)F + [F] (fluorine atom)", "bond_dissociation_enthalpy_kcal_per_mol": 125.5}
{"bond": "O-H", "radicals_formed": "CC(=O)NC([O])(C#N)CC(F)(F)F + [H] (hydrogen atom)", "bond_dissociation_enthalpy_kcal_per_mol": 114.6}
{"bond": "N-H", "radicals_formed": "CC(=O)[N]C(O)(C#N)CC(F)(F)F + [H] (hydrogen atom)", "bond_dissociation_enthalpy_kcal_per_mol": 110.9}
{"bond": "C-H", "radicals_formed": "CC(=O)NC(O)(C#N)[CH]C(F)(F)F + [H] (hydrogen atom)", "bond_dissociation_enthalpy_kcal_per_mol": 105.1}
{"bond": "C-C", "radicals_formed": "CC(=O)N[C](O)CC(F)(F)F + [C]#N", "bond_dissociation_enthalpy_kcal_per_mol": 103.3}
{"bond": "C-C", "radicals_formed": "[CH2]C(O)(C#N)NC(C)=O + F[C](F)F", "bond_dissociation_enthalpy_kcal_per_mol": 99.5}
{"bond": "C-N", "radicals_formed": "C[C]=O (acetyl radical) + N#CC([NH])(O)CC(F)(F)F", "bond_dissociation_enthalpy_kcal_per_mol": 99.4}
{"bond": "C-H", "radicals_formed": "[CH2]C(=O)NC(O)(C#N)CC(F)(F)F + [H] (hydrogen atom)", "bond_dissociation_enthalpy_kcal_per_mol": 98.7}
{"bond": "C-C", "radicals_formed": "[CH3] (methyl radical) + N#CC(O)(CC(F)(F)F)N[C]=O", "bond_dissociation_enthalpy_kcal_per_mol": 92.1}
{"bond": "C-N", "radicals_formed": "CC([NH])=O + N#C[C](O)CC(F)(F)F", "bond_dissociation_enthalpy_kcal_per_mol": 84.7}
{"bond": "C-O", "radicals_formed": "CC(=O)N[C](C#N)CC(F)(F)F + [OH] (hydroxyl radical)", "bond_dissociation_enthalpy_kcal_per_mol": 84.3}
{"bond": "C-C", "radicals_formed": "CC(=O)N[C](O)C#N + [CH2]C(F)(F)F", "bond_dissociation_enthalpy_kcal_per_mol": 74.5}

O=C(O)c1ccc(Cl)nc1

{"bond": "C-H", "radicals_formed": "O=C(O)c1c[c]c(Cl)nc1 + [H] (hydrogen atom)", "bond_dissociation_enthalpy_kcal_per_mol": 114.9}
{"bond": "C-H", "radicals_formed": "O=C(O)c1[c]cc(Cl)nc1 + [H] (hydrogen atom)", "bond_dissociation_enthalpy_kcal_per_mol": 114.1}
{"bond": "O-H", "radicals_formed": "[O]C(=O)c1ccc(Cl)nc1 + [H] (hydrogen atom)", "bond_dissociation_enthalpy_kcal_per_mol": 110.9}
{"bond": "C-O", "radicals_formed": "O=[C]c1ccc(Cl)nc1 + [OH] (hydroxyl radical)", "bond_dissociation_enthalpy_kcal_per_mol": 110.1}
{"bond": "C-H", "radicals_formed": "O=C(O)c1[c]nc(Cl)cc1 + [H] (hydrogen atom)", "bond_dissociation_enthalpy_kcal_per_mol": 109.4}
{"bond": "C-C", "radicals_formed": "O=[C]O + Clc1cc[c]cn1", "bond_dissociation_enthalpy_kcal_per_mol": 107.4}
{"bond": "C-Cl", "radicals_formed": "O=C(O)c1cc[c]nc1 + [Cl] (chlorine atom)", "bond_dissociation_enthalpy_kcal_per_mol": 92.9}

ClC1CCCN1

{"bond": "N-H", "radicals_formed": "ClC1CCC[N]1 + [H] (hydrogen atom)", "bond_dissociation_enthalpy_kcal_per_mol": 97.9}
{"bond": "C-H", "radicals_formed": "ClC1C[CH]CN1 + [H] (hydrogen atom)", "bond_dissociation_enthalpy_kcal_per_mol": 97.8}
{"bond": "C-H", "radicals_formed": "ClC1[CH]CCN1 + [H] (hydrogen atom)", "bond_dissociation_enthalpy_kcal_per_mol": 96.3}
{"bond": "C-H", "radicals_formed": "Cl[C]1CCCN1 + [H] (hydrogen atom)", "bond_dissociation_enthalpy_kcal_per_mol": 95.2}
{"bond": "C-H", "radicals_formed": "ClC1CC[CH]N1 + [H] (hydrogen atom)", "bond_dissociation_enthalpy_kcal_per_mol": 92.3}
{"bond": "C-Cl", "radicals_formed": "[Cl] (chlorine atom) + [CH]1CCCN1", "bond_dissociation_enthalpy_kcal_per_mol": 82.8}